## Acidities, calculated (gas phase, 298.15 K, machine-learned potential, ±0.03 eV)

### C[Si](C)(C)C(=O)C(=O)CCl

ion formed: atom, deprotonation enthalpy (eV)
C[Si](C)(C)C(=O)C(=O)[CH-]Cl: C, 14.701

### Cc1ccc(C(=O)C(=O)C(=O)O)cc1

Cc1ccc(C(=O)C(=O)C(=O)[O-])cc1: O, 14.142

### Cc1ccc(C(=O)C(=O)C(N)=O)cc1

Cc1ccc(C(=O)C(=O)C([NH-])=O)cc1: N, 15.006